Conformers of N#CCC[C@H](CN)c1ccc(C#N)cc1 (computed, isolated molecules, atoms numbered as in the SMILES, hydrogens last, from a machine-learned potential, ±0.4 kJ/mol)

{"conformer": "1", "shape": "C2-C3-C4-C5 55°; C3-C4-C5-C6 -177°; C4-C5-C6-N7 62°; C5-C6-N7-H23 -172°; C4-C5-C8-C9 -113°", "relative_energy_kj_per_mol": 0.00}
{"conformer": "2", "shape": "C2-C3-C4-C5 -53°; C3-C4-C5-C6 -56°; C4-C5-C6-N7 -56°; C5-C6-N7-H23 170°; C4-C5-C8-C9 -140°", "relative_energy_kj_per_mol": 2.80}
{"conformer": "3", "shape": "C2-C3-C4-C5 55°; C3-C4-C5-C6 179°; C4-C5-C6-N7 61°; C5-C6-N7-H23 -83°; C4-C5-C8-C9 63°", "relative_energy_kj_per_mol": 4.50}
{"conformer": "4", "shape": "C2-C3-C4-C5 178°; C3-C4-C5-C6 -176°; C4-C5-C6-N7 177°; C5-C6-N7-H23 58°; C4-C5-C8-C9 -119°", "relative_energy_kj_per_mol": 5.56}
{"conformer": "5", "shape": "C2-C3-C4-C5 58°; C3-C4-C5-C6 -174°; C4-C5-C6-N7 -64°; C5-C6-N7-H23 61°; C4-C5-C8-C9 -137°", "relative_energy_kj_per_mol": 6.56}